**Proton affinities, computed (gas phase, 298.15 K, machine-learned potential, ±3 kJ/mol)**

Cc1cncc(CC(=O)c2cccc3c2CCSCC3)n1

ion formed,atom,proton affinity (kJ/mol)
Cc1cncc(CC(=O)c2cccc3c2CCSCC3)[nH+]1,N,945.8
Cc1c[nH+]cc(CC(=O)c2cccc3c2CCSCC3)n1,N,922.7
Cc1cncc(CC(=O)c2cccc3c2CC[SH+]CC3)n1,S,874.3

Cc1cncc2cc(C(O)C(O)S(N)(=O)=O)cc(NC(F)F)c12

ion formed,atom,proton affinity (kJ/mol)
Cc1c[nH+]cc2cc(C(O)C(O)S(N)(=O)=O)cc(NC(F)F)c12,N,962.1
Cc1cncc2cc(C(O)C(O)S(N)(=O)=O)cc([NH2+]C(F)F)c12,N,850.4
Cc1cncc2cc(C(O)C(O)S(N)(=O)=[OH+])cc(NC(F)F)c12,O,837.8
Cc1cncc2cc(C([OH2+])C(O)S(N)(=O)=O)cc(NC(F)F)c12,O,829.5
Cc1cncc2cc(C(O)C([OH2+])S(N)(=O)=O)cc(NC(F)F)c12,O,774.1

Cc1cnccc1C=Nc1cnc(CCO)c(F)c1

ion formed,atom,proton affinity (kJ/mol)
Cc1cnccc1C=Nc1c[nH+]c(CCO)c(F)c1,N,956.3
Cc1c[nH+]ccc1C=Nc1cnc(CCO)c(F)c1,N,939.9
Cc1cnccc1C=[NH+]c1cnc(CCO)c(F)c1,N,899.7

Cc1cnccc1N(N)CCO

ion formed,atom,proton affinity (kJ/mol)
Cc1c[nH+]ccc1N(N)CCO,N,1007.5
Cc1cnccc1[NH+](N)CCO,N,927.6
Cc1cnccc1N([NH3+])CCO,N,923.1